# Geometry and vibrations of C=CC/C=C\[C@@H]1C[C@H]1C1CCC1, C12H18 (computed, gas phase, Å, at the energy minimum)

Vibrational wavenumbers, cm⁻¹: 11, 23, 61, 83, 119, 126, 162, 224, 255, 308, 329, 377, 436, 467, 540, 586, 619, 636, 749, 772, 785, 851, 886, 900, 907, 916, 935, 937, 944, 958, 965, 988, 1002, 1014, 1027, 1053, 1056, 1077, 1098, 1110, 1123, 1166, 1202, 1217, 1220, 1242, 1252, 1256, 1259, 1272, 1283, 1287, 1306, 1325, 1345, 1358, 1434, 1447, 1466, 1482, 1490, 1491, 1503, 1519, 1689, 1707, 3029, 3034, 3053, 3057, 3060, 3067, 3112, 3116, 3131, 3133, 3135, 3139, 3143, 3155, 3167, 3171, 3228, 3241
Zero-point energy: 168.4 kcal/mol
Entropy at 298.15 K (vibrations below 60 cm^-1 counted as 60): 470.9 J/(mol K)
Rotational constants (GHz): 1.970, 0.383, 0.363

30
C=CC/C=C\[C@@H]1C[C@H]1C1CCC1
C -0.377 -1.641 -3.176
H 1.535 0.388 4.417
C 0.947 1.080 -1.314
H 3.026 2.134 3.680
H -1.197 0.718 -1.668
C -0.451 1.756 0.729
H 1.890 0.601 -1.535
C -0.286 0.229 -1.342
H 1.798 2.679 2.406
C -0.184 -1.218 -1.700
H -1.137 2.652 2.476
C 2.062 2.006 3.210
H 0.510 -1.763 -3.795
H -1.071 -0.965 -3.676
C -0.621 1.799 2.054
C -1.347 -2.170 -1.334
H 0.758 -1.625 -1.323
C -1.101 -2.907 -2.669
H -0.843 0.677 3.846
C 0.264 0.707 -0.017
C 1.230 1.046 3.610
H -2.296 -1.632 -1.352
H -0.404 -3.734 -2.539
H -1.276 -2.736 -0.407
H 0.768 -0.044 0.575
H -0.106 -0.219 2.551
H 0.869 2.109 -1.633
H -1.967 -3.257 -3.226
H -0.863 2.562 0.128
C -0.129 0.766 3.024